Enthalpies of isomers, calculated (isolated molecules, 298.15 K)

**C11H13N5OS2 (±3 kJ/mol)**

isomer,ΔH relative to the lowest isomer listed (kJ/mol)
C[C@H](CS)c1cnnc(C(=O)Nc2cncs2)c1N,0
c1cc(O[C@]2(CSc3cc[nH]n3)CSCN2)cnn1,182

**C6H11BO4S (±0.9 kJ/mol)**

isomer,ΔH relative to the lowest isomer listed (kJ/mol)
C=CO[C@H](/C=C/[S@@](C)=O)B(O)O,0
C=CO[C@H](/C=C\[S@@](C)=O)B(O)O,1
C=CO[C@H](/C=C/[S@](C)=O)B(O)O,2
C=CO[C@H](/C=C\[S@](C)=O)B(O)O,17

**C11H11NO5 (±3 kJ/mol)**

isomer,ΔH relative to the lowest isomer listed (kJ/mol)
CC(=O)OCNC(=O)c1cccc(C(=O)O)c1,0
COC(=O)CC(=O)Nc1cccc(C(=O)O)c1,18
O=C(CO)CCC(=O)c1ccc([N+](=O)[O-])cc1,417
CO/C(O)=C/C(=O)Cc1ccc([N+](=O)[O-])cc1,420
CO/C=C/C(=O)OCc1ccc([N+](=O)[O-])cc1,469

**C11H14O3 (±1 kJ/mol)**

isomer,ΔH relative to the lowest isomer listed (kJ/mol)
C=C[C@H](OC/C=C/OC)c1ccco1,0
C=C[C@H](OC/C=C\OC)c1ccco1,6

**C8H14NP (±0.8 kJ/mol)**

isomer,ΔH relative to the lowest isomer listed (kJ/mol)
CP(C)[C@H]1CC[C@@H]1CC#N,0
CP(C)[C@H]1CC[C@H]1CC#N,4

**C7H15FO (±1.7 kJ/mol)**

isomer,ΔH relative to the lowest isomer listed (kJ/mol)
CC(C)(C)[C@H](F)CCO,0
CC(C)C[C@H](F)CCO,7
COCC[C@H](F)C(C)C,47

**C10H14BBrN2O4 (±1.2 kJ/mol)**

isomer,ΔH relative to the lowest isomer listed (kJ/mol)
OB(O)O[C@H]1CC[C@@H](Nc2cccnc2)O[C@@H]1Br,0
OB(O)O[C@H]1CC[C@H](Nc2cccnc2)O[C@@H]1Br,0
OB(O)O[C@H]1CC[C@H](Nc2cccnc2)O[C@H]1Br,1
OB(O)O[C@H]1CC[C@@H](Nc2cccnc2)O[C@H]1Br,14

**C10H12S (±2 kJ/mol)**

isomer,ΔH relative to the lowest isomer listed (kJ/mol)
C=CCc1ccc(SC)cc1,0
CSc1cccc(C2CC2)c1,25
CSc1ccccc1C1CC1,26
c1scc(C2CC2)c1C1CC1,117